## Calculated geometry and vibrations (isolated molecules, Å, at the energy minimum)

### O/N=C/c1ccccc1/C=C\[C@H]1CCC[C@H]1/C=N/O, C15H18N2O2

37
O/N=C/c1ccccc1/C=C\[C@H]1CCC[C@H]1/C=N/O
C 1.796 -1.244 -2.301
H 2.234 2.394 -0.261
C 0.387 0.113 -0.831
C -3.647 0.137 0.279
C 2.464 -1.075 -0.920
O 3.851 2.767 -1.898
H 4.511 2.632 -2.581
O 1.454 -0.245 3.307
C 0.587 -0.290 -2.301
N 3.390 1.459 -1.661
H -0.096 -0.712 -0.304
C 2.513 1.457 -0.738
H 1.868 0.158 0.781
H -0.060 2.224 -1.226
H -0.315 -0.736 -2.717
N 0.226 -0.805 2.923
C -2.335 0.426 0.674
C -1.606 1.483 -0.060
H 3.547 -1.009 -0.985
C -3.815 -1.593 1.941
C -0.431 1.354 -0.691
H 0.811 0.604 -2.887
C -4.380 -0.863 0.897
C -1.782 -0.294 1.745
H -2.088 -1.840 3.192
C 1.847 0.186 -0.310
H -5.389 -1.073 0.569
C -2.530 -1.303 2.365
H -4.382 -2.372 2.430
H -4.080 0.700 -0.537
H 1.865 -0.961 3.799
H 2.214 -1.917 -0.275
H -0.034 1.024 2.030
H -2.121 2.434 -0.140
H 1.484 -2.276 -2.454
C -0.447 0.043 2.245
H 2.488 -0.988 -3.100

Frequencies (harmonic, cm-1): 29, 36, 49, 65, 92, 94, 111, 113, 158, 168, 179, 194, 229, 289, 315, 325, 381, 387, 396, 413, 418, 444, 483, 520, 529, 546, 580, 620, 644, 679, 749, 753, 768, 783, 790, 824, 865, 883, 886, 899, 920, 950, 968, 971, 976, 985, 990, 1004, 1006, 1013, 1048, 1061, 1085, 1107, 1112, 1132, 1173, 1176, 1206, 1222, 1234, 1246, 1255, 1279, 1288, 1291, 1302, 1305, 1311, 1328, 1331, 1343, 1365, 1392, 1438, 1440, 1446, 1486, 1487, 1495, 1516, 1525, 1611, 1645, 1677, 1691, 1699, 3046, 3054, 3056, 3068, 3073, 3100, 3108, 3115, 3128, 3130, 3138, 3153, 3177, 3189, 3201, 3211, 3840, 3846
Zero-point energy: 192.8 kcal/mol
Entropy at 298.15 K (vibrations below 60 cm^-1 counted as 60): 572.8 J/(mol K)
Rotational constants (GHz): 0.624, 0.225, 0.199

### O/N=C\[C@H]1CCC[C@H]1/C=C/c1ccccc1/C=N/O, C15H18N2O2

37
O/N=C\[C@H]1CCC[C@H]1/C=C/c1ccccc1/C=N/O
H 2.388 -1.079 2.337
H 2.547 -0.568 4.743
H 0.094 -1.990 -3.955
C -0.276 -0.716 -2.268
C 1.596 -0.528 2.825
C 1.332 -0.571 -0.232
H 1.954 -0.770 -4.743
C 1.677 -0.255 4.184
C 2.052 -0.145 -2.638
H 1.206 0.777 -4.424
N -2.902 0.884 2.398
C 1.358 -0.222 -4.016
H -0.679 -0.629 0.310
H -0.199 1.510 -2.414
H 1.360 -1.987 -1.801
H -3.253 0.426 -0.393
H 3.058 -0.561 -2.649
H -1.297 1.321 4.587
H -1.545 1.399 0.951
C 0.480 -0.138 2.081
C 0.633 0.403 4.829
H -0.794 -0.538 -4.398
C 0.336 -0.468 0.655
C -0.484 0.797 4.106
C 1.136 -0.921 -1.675
C -1.714 0.991 1.944
H 2.356 -0.397 0.087
O -3.820 1.356 1.430
C 0.006 -0.920 -3.765
O -2.593 -0.022 -0.938
C -0.778 0.676 -2.031
H -0.996 -1.432 -1.882
N -1.843 1.055 -1.434
C -0.564 0.537 2.739
H 2.139 0.890 -2.304
H -4.665 1.230 1.869
H 0.692 0.609 5.888

Frequencies (harmonic, cm-1): 47, 60, 75, 90, 107, 113, 123, 135, 154, 164, 204, 214, 230, 264, 291, 322, 344, 369, 423, 427, 479, 504, 514, 551, 572, 611, 638, 646, 656, 679, 691, 748, 770, 791, 849, 854, 861, 887, 894, 897, 902, 914, 940, 952, 970, 978, 996, 1001, 1026, 1030, 1036, 1059, 1061, 1089, 1110, 1142, 1175, 1203, 1210, 1214, 1238, 1257, 1276, 1285, 1293, 1297, 1312, 1322, 1327, 1333, 1336, 1346, 1367, 1378, 1378, 1438, 1444, 1490, 1496, 1504, 1516, 1524, 1612, 1649, 1682, 1704, 1708, 2994, 3050, 3054, 3067, 3093, 3106, 3119, 3124, 3129, 3136, 3155, 3164, 3180, 3190, 3199, 3209, 3728, 3840
Zero-point energy: 193.4 kcal/mol
Entropy at 298.15 K (vibrations below 60 cm^-1 counted as 60): 560.4 J/(mol K)
Rotational constants (GHz): 0.565, 0.254, 0.183

### O/N=C/c1ccccc1COc1ccnnc1, C12H11N3O2

28
O/N=C/c1ccccc1COc1ccnnc1
N -2.363 -1.251 -1.755
C 2.759 -1.640 1.825
H -1.424 -1.829 0.742
C -2.288 0.026 -1.754
N 4.043 -1.429 1.595
H -0.306 -1.621 -0.588
H -0.269 3.046 2.151
C -0.567 -1.252 0.403
N 4.427 -0.832 0.460
C -0.893 0.222 0.366
H 2.510 -2.129 2.757
H -2.493 2.588 -1.472
C -1.407 2.983 0.331
C -0.407 1.057 1.368
C 1.736 -1.271 0.939
C -1.672 0.783 -0.665
H -2.725 0.587 -2.577
H 0.184 0.628 2.164
C 2.119 -0.650 -0.230
C 3.492 -0.465 -0.406
H 3.864 0.015 -1.301
C -0.661 2.424 1.359
O 0.477 -1.558 1.325
C -1.905 2.162 -0.670
O -3.018 -1.692 -2.908
H -3.033 -2.645 -2.793
H -1.601 4.045 0.308
H 1.420 -0.302 -0.975

Frequencies (harmonic, cm-1): 28, 36, 54, 79, 130, 158, 171, 188, 256, 283, 323, 333, 368, 397, 408, 454, 456, 527, 539, 544, 571, 631, 659, 669, 729, 758, 773, 798, 836, 848, 890, 904, 933, 961, 979, 980, 992, 1001, 1007, 1040, 1059, 1065, 1072, 1124, 1139, 1181, 1205, 1217, 1233, 1273, 1292, 1304, 1310, 1328, 1341, 1403, 1411, 1446, 1477, 1486, 1490, 1531, 1609, 1617, 1624, 1652, 1675, 3071, 3118, 3127, 3179, 3188, 3192, 3193, 3206, 3214, 3221, 3839
Zero-point energy: 135.5 kcal/mol
Entropy at 298.15 K (vibrations below 60 cm^-1 counted as 60): 500.3 J/(mol K)
Rotational constants (GHz): 0.718, 0.296, 0.245

### O/N=C\c1ccccc1COc1ccnnc1, C12H11N3O2

28
O/N=C\c1ccccc1COc1ccnnc1
H -0.470 -1.566 0.530
H 0.396 1.698 3.384
H 1.512 -1.083 -0.299
C -2.658 -2.459 -2.335
H 2.090 0.227 -1.318
C 1.210 -0.180 -0.829
C 1.699 -0.207 2.147
C -0.737 -1.293 -1.612
N -2.922 -2.921 -1.111
C 0.851 0.808 1.488
N -2.111 -2.579 -0.119
C -1.583 -1.642 -2.648
H -0.424 1.833 -1.474
N 2.914 -0.518 1.899
C 0.612 0.838 0.109
H -1.473 3.517 -0.008
C 0.225 1.744 2.316
C -1.058 -1.794 -0.346
H -3.356 -2.773 -3.099
H 4.352 -0.078 0.814
H 1.291 -0.743 2.996
C -0.228 1.822 -0.411
H -1.402 -1.294 -3.654
H -1.071 3.445 2.440
C -0.825 2.763 0.416
O 0.325 -0.514 -1.900
O 3.442 0.225 0.837
C -0.601 2.724 1.787

Frequencies (harmonic, cm-1): 28, 34, 59, 80, 122, 146, 182, 186, 259, 284, 299, 362, 396, 421, 440, 477, 484, 531, 540, 552, 599, 633, 669, 718, 723, 758, 772, 818, 833, 860, 877, 888, 904, 906, 946, 975, 988, 1007, 1020, 1031, 1059, 1066, 1068, 1110, 1135, 1178, 1179, 1211, 1230, 1272, 1300, 1312, 1316, 1338, 1342, 1385, 1391, 1410, 1482, 1500, 1501, 1530, 1599, 1623, 1627, 1651, 1693, 3069, 3138, 3168, 3180, 3189, 3193, 3200, 3211, 3212, 3215, 3837
Zero-point energy: 135.7 kcal/mol
Entropy at 298.15 K (vibrations below 60 cm^-1 counted as 60): 497.4 J/(mol K)
Rotational constants (GHz): 0.752, 0.320, 0.285

### O/N=C\c1ccccc1COc1ncsn1, C10H9N3O2S

25
O/N=C\c1ccccc1COc1ncsn1
C -1.469 -1.193 3.850
C -0.961 -1.062 -0.602
C -0.276 0.276 -0.685
H 2.849 -0.882 -0.462
N -0.042 -1.277 1.894
C -1.336 -1.163 1.702
C 0.933 2.799 -0.725
H 2.762 1.733 -1.065
H 1.406 3.770 -0.736
C 1.980 -0.778 -1.100
S 0.200 -1.328 3.524
N -2.192 -1.110 2.768
C -1.031 1.431 -0.492
H 0.872 -2.248 -3.433
H -1.039 3.570 -0.364
H -1.883 -1.177 4.846
C 1.694 1.654 -0.911
C 1.099 0.391 -0.909
C -0.437 2.686 -0.516
H -0.244 -1.871 -0.498
H -1.576 -1.239 -1.480
H -2.092 1.337 -0.301
O 0.779 -1.518 -2.817
O -1.889 -1.101 0.495
N 1.891 -1.700 -1.982

Frequencies (harmonic, cm-1): 22, 38, 58, 77, 115, 145, 181, 199, 280, 285, 325, 372, 419, 442, 479, 499, 504, 554, 598, 601, 641, 697, 718, 727, 758, 773, 823, 859, 862, 871, 877, 883, 901, 942, 970, 981, 1005, 1030, 1064, 1073, 1135, 1177, 1214, 1234, 1264, 1290, 1312, 1326, 1338, 1353, 1383, 1400, 1465, 1483, 1490, 1532, 1556, 1628, 1651, 1698, 3095, 3154, 3175, 3178, 3185, 3196, 3209, 3233, 3838
Zero-point energy: 115.6 kcal/mol
Entropy at 298.15 K (vibrations below 60 cm^-1 counted as 60): 490.3 J/(mol K)
Rotational constants (GHz): 0.729, 0.344, 0.307

### O/N=C/c1ccccc1Cl, C7H6ClNO

16
O/N=C/c1ccccc1Cl
O 1.641 -3.444 -0.520
C -1.110 2.146 0.670
H 1.100 -1.513 -1.727
H 1.743 -4.089 0.182
N 1.011 -2.382 0.130
C -0.239 -0.050 1.115
C -0.116 0.861 -1.096
Cl 0.327 0.765 -2.771
C 0.146 -0.199 -0.225
C 0.799 -1.424 -0.689
C -0.739 2.026 -0.660
H -0.925 2.820 -1.367
H -1.146 1.194 2.596
H -1.595 3.050 1.009
H -0.039 -0.866 1.794
C -0.858 1.104 1.559

Frequencies (harmonic, cm-1): 50, 116, 137, 186, 267, 319, 367, 417, 446, 462, 489, 539, 639, 726, 733, 770, 883, 885, 961, 978, 998, 1006, 1057, 1078, 1150, 1176, 1232, 1290, 1307, 1317, 1444, 1475, 1516, 1611, 1644, 1672, 3163, 3192, 3204, 3214, 3219, 3842
Zero-point energy: 73.2 kcal/mol
Entropy at 298.15 K (vibrations below 60 cm^-1 counted as 60): 394.2 J/(mol K)
Rotational constants (GHz): 1.561, 0.885, 0.565